Conformers (calculated, gas phase, atoms numbered as in the SMILES, hydrogens last, ±0.4 kJ/mol):

C=CC[SiH2]OCP(C)C:

conformer: shape, ΔE (kJ/mol)
- 1: C1-C2-C3-Si4 -109°; C2-C3-Si4-O5 56°; C3-Si4-O5-C6 59°; Si4-O5-C6-P7 -171°; O5-C6-P7-C8 52°, 0.0
- 2: C1-C2-C3-Si4 107°; C2-C3-Si4-O5 60°; C3-Si4-O5-C6 -179°; Si4-O5-C6-P7 -179°; O5-C6-P7-C8 51°, 0.3
- 3: C1-C2-C3-Si4 102°; C2-C3-Si4-O5 173°; C3-Si4-O5-C6 -180°; Si4-O5-C6-P7 -174°; O5-C6-P7-C8 52°, 0.5
- 4: C1-C2-C3-Si4 106°; C2-C3-Si4-O5 -66°; C3-Si4-O5-C6 82°; Si4-O5-C6-P7 144°; O5-C6-P7-C8 50°, 0.7
- 5: C1-C2-C3-Si4 -101°; C2-C3-Si4-O5 -175°; C3-Si4-O5-C6 65°; Si4-O5-C6-P7 -179°; O5-C6-P7-C8 50°, 1.7

CCc1cccc(NC(=O)CC(C)C)c1:

- 1: C1-C2-C3-C4 91°; C6-C7-N8-C9 179°; C7-N8-C9-O10 -1°; N8-C9-C11-C12 124°; C9-C11-C12-C13 173°, 0.0
- 2: C1-C2-C3-C4 97°; C6-C7-N8-C9 -174°; C7-N8-C9-O10 -2°; N8-C9-C11-C12 134°; C9-C11-C12-C13 -64°, 0.0
- 3: C1-C2-C3-C4 88°; C6-C7-N8-C9 -4°; C7-N8-C9-O10 0°; N8-C9-C11-C12 122°; C9-C11-C12-C13 174°, 0.9
- 4: C1-C2-C3-C4 89°; C6-C7-N8-C9 -5°; C7-N8-C9-O10 4°; N8-C9-C11-C12 -145°; C9-C11-C12-C13 65°, 1.2
- 5: C1-C2-C3-C4 90°; C6-C7-N8-C9 177°; C7-N8-C9-O10 2°; N8-C9-C11-C12 76°; C9-C11-C12-C13 58°, 3.3

FC(F)(F)Oc1csnn1:

- 1: F1-C2-O5-C6 60°; C2-O5-C6-C7 1°, 0.0
- 2: F1-C2-O5-C6 62°; C2-O5-C6-C7 180°, 2.1

11
FC(F)(F)Oc1csnn1 conformer 1, 0.0 kJ/mol
F -0.36 2.12 0.06
C -1.17 1.22 -0.48
F -1.96 0.76 0.49
F -1.91 1.81 -1.39
O -0.49 0.22 -1.09
C 0.36 -0.53 -0.34
C 0.65 -0.46 1.00
S 1.79 -1.67 1.30
N 1.81 -2.19 -0.29
N 1.02 -1.49 -1.03
H 0.27 0.21 1.75

11
FC(F)(F)Oc1csnn1 conformer 2, 2.1 kJ/mol
F -1.32 -0.87 1.74
C -0.04 -1.10 1.49
F 0.69 -0.27 2.23
F 0.24 -2.34 1.85
O 0.25 -1.01 0.16
C 0.06 0.18 -0.48
C 0.35 0.33 -1.81
S -0.03 1.92 -2.20
N -0.52 2.29 -0.64
N -0.41 1.28 0.15
H 0.73 -0.41 -2.50

N#C[C@@H]1CCCC[C@@H]1O:

- 1: C7-C8-O9-H20 -57°; C2 on C3 axial; O9 on C8 equatorial, 0.0
- 2: C7-C8-O9-H20 175°; C2 on C3 equatorial; O9 on C8 axial, 0.8
- 3: C7-C8-O9-H20 46°; C2 on C3 axial; O9 on C8 equatorial, 6.1
- 4: C7-C8-O9-H20 71°; C2 on C3 equatorial; O9 on C8 axial, 9.3
- 5: C7-C8-O9-H20 -52°; C2 on C3 equatorial; O9 on C8 axial, 12.9

N#C[C@@H]1CCCC[C@H]1O:

- 1: C7-C8-O9-H20 -58°; C2 on C3 axial; O9 on C8 axial, 0.0
- 2: C7-C8-O9-H20 -66°; C2 on C3 equatorial; O9 on C8 equatorial, 2.3
- 3: C7-C8-O9-H20 53°; C2 on C3 equatorial; O9 on C8 equatorial, 4.4
- 4: C7-C8-O9-H20 -175°, 21.5
- 5: C7-C8-O9-H20 -172°, 22.8

C[C@@H](CC(N)=O)CC(F)(F)F:

- 1: C1-C2-C3-C4 72°; C2-C3-C4-N5 164°; C3-C4-N5-H18 -15°; C1-C2-C7-C8 177°; C2-C7-C8-F9 70°, 0.0
- 2: C1-C2-C3-C4 63°; C2-C3-C4-N5 101°; C3-C4-N5-H18 -180°; C1-C2-C7-C8 167°; C2-C7-C8-F9 -172°, 0.5
- 3: C1-C2-C3-C4 -174°; C2-C3-C4-N5 -156°; C3-C4-N5-H18 18°; C1-C2-C7-C8 -73°; C2-C7-C8-F9 175°, 0.9
- 4: C1-C2-C3-C4 -171°; C2-C3-C4-N5 -158°; C3-C4-N5-H18 -7°; C1-C2-C7-C8 60°; C2-C7-C8-F9 -74°, 1.6
- 5: C1-C2-C3-C4 -64°; C2-C3-C4-N5 151°; C3-C4-N5-H18 171°; C1-C2-C7-C8 172°; C2-C7-C8-F9 72°, 1.8